Heats of reaction (calculated, isolated molecules, 298.15 K, ±0.6 kcal/mol)

reaction	type	heat of reaction (kcal/mol)
C#CC(N)CF + hydrogen, [H][H] → C=CC(N)CF	hydrogenation of the C#C bond to C=C	-42.6
C#CC(N)CF + chlorine, ClCl → C#CC(N)(Cl)CF + hydrogen chloride, Cl	chlorination of a saturated carbon	-31.1
C#CC(N)CF + methane, C → aminomethylacetylene, C#CCN + CCF	exchange of groups with methane	3.8
C#CC(N)CF + chlorine, ClCl → C#CC(N)C(F)Cl + hydrogen chloride, Cl	chlorination of a saturated carbon	-30.3
C#CC(N)CF + methane, C → propyne, C#CC + NCCF	exchange of groups with methane	1.9
CCCC#CCC=O + water, O → CCCC#CCC(O)O	hydration of the carbonyl group	-9.2
CCCC#CCC=O + hydrogen cyanide, C#N → CCCC#CCC(O)C#N	addition of hydrogen cyanide to the carbonyl group	-15.5
CCCC#CCC=O + methylamine, CN → CCCC#CCC=NC + water, O	imine formation with methylamine	-5.1
CCCC#CCC=O + chlorine, ClCl → CCCC#CC(Cl)C=O + hydrogen chloride, Cl	chlorination of a saturated carbon	-25.3
CCCC#CCC=O + chlorine, ClCl → CC(Cl)CC#CCC=O + hydrogen chloride, Cl	chlorination of a saturated carbon	-31.5
CCCC#CCC=O + methane, C → CC#CCCC + acetaldehyde, CC=O	exchange of groups with methane	0.6
CCCC#CCC=O + hydrogen, [H][H] → CCCC#CCCO	hydrogenation of the C=O bond	-19.2
CCCC#CCC=O + methanol, CO → CCCC#CCC(O)OC	addition of methanol to the carbonyl group	-13.6